Reaction enthalpies from bond strengths (computed, gas phase, 298.15 K, bond dissociation enthalpies in kJ/mol, from a machine-learned potential, ±2 kJ/mol):

CSc1c[nH]c(C(F)(F)F)n1 + ammonia (N) -> NC(F)(F)F + CSc1c[nH]cn1
Broken: C-C in CSc1c[nH]c(C(F)(F)F)n1 466.8, N-H in ammonia (N) 448.6
Formed: C-N in NC(F)(F)F 436.3, C-H in CSc1c[nH]cn1 486.9
ΔH = 915.4 - 923.2 = -7.8 kJ/mol

COC(=O)N1CC(C(C)C)CC1=O + hydrogen ([H][H]) -> propane (CCC) + COC(=O)N1CCCC1=O
Broken: C-C in COC(=O)N1CC(C(C)C)CC1=O 363.2, H-H in hydrogen ([H][H]) 435.4
Formed: C-H in propane (CCC) 411.8, C-H in COC(=O)N1CCCC1=O 411.3
ΔH = 798.6 - 823.1 = -24.5 kJ/mol

COP(=O)(OC)OCSC + ammonia (N) -> CSN + trimethyl phosphate (COP(=O)(OC)OC)
Broken: S-C in COP(=O)(OC)OCSC 307.2, N-H in ammonia (N) 448.6
Formed: S-N in CSN 280.9, C-H in trimethyl phosphate (COP(=O)(OC)OC) 417.6
ΔH = 755.8 - 698.5 = 57.3 kJ/mol

C#CCC(CN)CCc1ccccc1 + chloromethane (CCl) -> C#CCC(CN)CCC + chlorobenzene (Clc1ccccc1)
Broken: C-C in C#CCC(CN)CCc1ccccc1 428.7, C-Cl in chloromethane (CCl) 349.7
Formed: C-C in C#CCC(CN)CCC 371.5, C-Cl in chlorobenzene (Clc1ccccc1) 405.4
ΔH = 778.4 - 776.9 = 1.5 kJ/mol

CC(=O)C1CCC(C(C)=O)C1 + chlorine (ClCl) -> acetyl chloride (CC(=O)Cl) + CC(=O)C1CCC(Cl)C1
Broken: C-C in CC(=O)C1CCC(C(C)=O)C1 341.6, Cl-Cl in chlorine (ClCl) 242.0
Formed: C-Cl in acetyl chloride (CC(=O)Cl) 352.4, C-Cl in CC(=O)C1CCC(Cl)C1 352.2
ΔH = 583.6 - 704.6 = -121.0 kJ/mol